Geometry (calculated, gas phase, Å, at the energy minimum)

28
C11H14O2S
C -2.03 1.36 -0.73
C 2.11 -1.47 1.53
H 2.39 -1.66 -1.84
H 0.97 1.23 0.04
H 0.26 -1.36 2.61
S 0.25 1.95 -2.15
C 1.93 -1.59 -0.86
H -2.02 -1.49 -0.40
C 0.72 -1.42 1.63
H -1.93 2.87 -2.22
H 3.79 -1.61 0.21
C -1.58 -1.35 0.59
H -3.14 0.03 1.14
C -2.05 -0.03 1.17
C 0.54 -1.53 -0.76
O -2.96 0.76 -1.21
H -1.70 0.10 2.19
O -1.49 1.09 0.47
H 2.30 1.61 -1.07
H 1.40 2.93 -0.29
C 2.72 -1.56 0.28
C -1.31 2.50 -1.41
H -1.10 3.30 -0.70
H -0.06 -1.54 -1.66
C -0.08 -1.44 0.48
H 2.71 -1.45 2.43
C 1.32 1.93 -0.71
H -1.96 -2.15 1.23
SMILES: CSCC(=O)OCCc1ccccc1